# Effects of one substituent (computed, isolated molecules, 298.15 K, ±2 kJ/mol)

## Bond dissociation enthalpy

substituent	molecule	product	bond dissociation enthalpy (kJ/mol)
carbamoyl	NC(=O)c1ccc(Cl)s1	NC(=O)c1[c]cc(Cl)s1 + [H]	478.6
phenyl	Clc1ccc(-c2ccccc2)s1	Clc1c[c]c(-c2ccccc2)s1 + [H]	479.9
isopropyl	CC(C)c1ccc(Cl)s1	CC(C)c1[c]cc(Cl)s1 + [H]	481.8
methoxymethyl	COCc1ccc(Cl)s1	COCc1[c]cc(Cl)s1 + [H]	482.5
acetoxy	CC(=O)Oc1ccc(Cl)s1	CC(=O)Oc1[c]cc(Cl)s1 + [H]	485.7
ethynyl	C#Cc1ccc(Cl)s1	C#Cc1[c]cc(Cl)s1 + [H]	487.4
fluoro	Fc1ccc(Cl)s1	Fc1[c]cc(Cl)s1 + [H]	493.0
nitro	O=[N+]([O-])c1ccc(Cl)s1	O=[N+]([O-])c1[c]cc(Cl)s1 + [H]	495.7

## Hydration of the carbonyl group with O

substituent	molecule	product	reaction enthalpy (kJ/mol)
methylsulfonyl	Cc1ccc(C(=O)CS(C)(=O)=O)cc1	Cc1ccc(C(O)(O)CS(C)(=O)=O)cc1	-29.5
methylsulfinyl	Cc1ccc(C(=O)CS(C)=O)cc1	Cc1ccc(C(O)(O)CS(C)=O)cc1	-28.1
chloro	Cc1ccc(C(=O)CCl)cc1	Cc1ccc(C(O)(O)CCl)cc1	-27.6
acetoxy	CC(=O)OCC(=O)c1ccc(C)cc1	CC(=O)OCC(O)(O)c1ccc(C)cc1	-22.5
4-fluorophenyl	Cc1ccc(C(=O)Cc2ccc(F)cc2)cc1	Cc1ccc(C(O)(O)Cc2ccc(F)cc2)cc1	-19.7
4-pyridyl	Cc1ccc(C(=O)Cc2ccncc2)cc1	Cc1ccc(C(O)(O)Cc2ccncc2)cc1	-19.2
cyclobutyl	Cc1ccc(C(=O)CC2CCC2)cc1	Cc1ccc(C(O)(O)CC2CCC2)cc1	-13.1
H	CC(=O)c1ccc(C)cc1	Cc1ccc(C(C)(O)O)cc1	-10.8

## Proton affinity

substituent	molecule	product	proton affinity (kJ/mol)
cyano	CC(C)c1cc(C#N)on1	CC(C)c1cc(C#N)o[nH+]1	828.7
trifluoromethyl	CC(C)c1cc(C(F)(F)F)on1	CC(C)c1cc(C(F)(F)F)o[nH+]1	843.2
formyl	CC(C)c1cc(C=O)on1	CC(C)c1cc(C=O)o[nH+]1	854.0
fluoro	CC(C)c1cc(F)on1	CC(C)c1cc(F)o[nH+]1	859.5
ethynyl	C#Cc1cc(C(C)C)no1	C#Cc1cc(C(C)C)[nH+]o1	882.1
methyl	Cc1cc(C(C)C)no1	Cc1cc(C(C)C)[nH+]o1	903.5
methoxy	COc1cc(C(C)C)no1	COc1cc(C(C)C)[nH+]o1	910.6
isopropyl	CC(C)c1cc(C(C)C)on1	CC(C)c1cc(C(C)C)o[nH+]1	913.6